# Effects of one substituent, computed (gas phase)

## Length of the C=O bond

substituent,molecule,length of the C=O bond (Å)
isopropyl,CC(C)c1cccc(C(=O)CC(C)(C)C)c1,1.215
ethynyl,C#Cc1cccc(C(=O)CC(C)(C)C)c1,1.214
bromo,CC(C)(C)CC(=O)c1cccc(Br)c1,1.214
methoxycarbonyl,COC(=O)c1cccc(C(=O)CC(C)(C)C)c1,1.214
methyl,Cc1cccc(C(=O)CC(C)(C)C)c1,1.215
ethyl,CCc1cccc(C(=O)CC(C)(C)C)c1,1.215
dimethylamino,CN(C)c1cccc(C(=O)CC(C)(C)C)c1,1.215
chloro,CC(C)(C)CC(=O)c1cccc(Cl)c1,1.214
methylthio,CSc1cccc(C(=O)CC(C)(C)C)c1,1.215
vinyl,C=Cc1cccc(C(=O)CC(C)(C)C)c1,1.215
methylsulfonyl,CC(C)(C)CC(=O)c1cccc(S(C)(=O)=O)c1,1.216
carbamoyl,CC(C)(C)CC(=O)c1cccc(C(N)=O)c1,1.215

substituent,molecule,length of the C=O bond (Å)
phenyl,O=C(Cc1ccccc1)Nc1cccc(S)c1,1.216
dimethylamino,CN(C)CC(=O)Nc1cccc(S)c1,1.217
acetyl,CC(=O)CC(=O)Nc1cccc(S)c1,1.217
methyl,CCC(=O)Nc1cccc(S)c1,1.215
methylthio,CSCC(=O)Nc1cccc(S)c1,1.217
carboxy,O=C(O)CC(=O)Nc1cccc(S)c1,1.217
acetoxy,CC(=O)OCC(=O)Nc1cccc(S)c1,1.217
hydroxymethyl,O=C(CCO)Nc1cccc(S)c1,1.221
cyano,N#CCC(=O)Nc1cccc(S)c1,1.213
methylsulfonyl,CS(=O)(=O)CC(=O)Nc1cccc(S)c1,1.217
hydroxy,O=C(CO)Nc1cccc(S)c1,1.217
nitro,O=C(C[N+](=O)[O-])Nc1cccc(S)c1,1.214

## Length of the N:N bond

substituent,molecule,length of the N:N bond (Å)
acetamido,CC(=O)Nc1cc(C(=O)O)n[nH]1,1.339
isopropyl,CC(C)c1cc(C(=O)O)n[nH]1,1.337
methyl,Cc1cc(C(=O)O)n[nH]1,1.338
cyclopropyl,O=C(O)c1cc(C2CC2)[nH]n1,1.335
formyl,O=Cc1cc(C(=O)O)n[nH]1,1.326
ethyl,CCc1cc(C(=O)O)n[nH]1,1.337
carboxy,O=C(O)c1cc(C(=O)O)[nH]n1,1.325
acetoxy,CC(=O)Oc1cc(C(=O)O)n[nH]1,1.339
cyano,N#Cc1cc(C(=O)O)n[nH]1,1.327
hydroxymethyl,O=C(O)c1cc(CO)[nH]n1,1.335
aminomethyl,NCc1cc(C(=O)O)n[nH]1,1.335
methoxy,COc1cc(C(=O)O)n[nH]1,1.345